## Computed geometry (gas phase, Å, at the energy minimum)

28
C9H16NOP
H -1.7607 2.5391 -0.3523
O 3.6234 1.1294 -1.7125
C -1.3436 -1.0769 0.5803
C 3.6330 1.5973 0.6324
H -0.2626 1.6152 -0.4602
C -1.4013 -2.5248 0.1622
H 0.6393 -2.0184 0.7647
H -1.1181 1.7434 1.0963
H -0.0179 -1.8867 -2.1952
C 1.4454 -0.5883 -1.4964
C 0.4252 -1.4352 -1.3198
C 3.1229 0.9364 -0.6233
C -0.1111 -1.7821 0.0183
H 1.6682 -0.0048 0.4775
H -1.9381 -2.7444 -0.7507
H -1.3262 -0.8892 1.6498
H -3.3935 0.6167 1.6629
H -1.4771 -3.2749 0.9344
H -4.2503 1.2601 0.2486
C -3.6730 0.4170 0.6270
H 4.5923 1.1534 0.8924
H 3.7974 2.6510 0.4256
H 2.9537 1.4928 1.4758
H -4.3083 -0.4671 0.5957
H 1.8636 -0.3536 -2.4623
N 2.0618 0.0847 -0.4423
P -2.2021 0.1559 -0.4438
C -1.2421 1.6538 0.0150
SMILES: CC(=O)N/C=C\[C@@H]1C[C@@H]1P(C)C